Enthalpies of homolysis (calculated, gas phase, 298.15 K, from a machine-learned potential, ±2 kJ/mol)

N#CCOC(=O)CF

| bond | radicals formed | enthalpy of homolysis (kJ/mol) |
| --- | --- | --- |
| C-O | [CH2]C#N + [O]C(=O)CF | 324 |
| C-H | N#C[CH]OC(=O)CF + [H] (hydrogen atom) | 380 |
| C-C | N#CCO[C]=O + [CH2]F | 385 |
| C-H | N#CCOC(=O)[CH]F + [H] (hydrogen atom) | 390 |
| C-O | N#CC[O] + O=[C]CF | 413 |
| C-F | [CH2]C(=O)OCC#N + [F] (fluorine atom) | 432 |
| C-C | [C]#N + [CH2]OC(=O)CF | 476 |

O=C(O)C1CO1 (carboxyoxirane)

| bond | radicals formed | enthalpy of homolysis (kJ/mol) |
| --- | --- | --- |
| C-C | O=[C]O + [CH]1CO1 | 399 |
| C-H | O=C(O)[C]1CO1 + [H] (hydrogen atom) | 424 |
| C-H | O=C(O)C1[CH]O1 + [H] (hydrogen atom) | 437 |
| C-O | O=[C]C1CO1 + [OH] (hydroxyl radical) | 456 |
| O-H | [O]C(=O)C1CO1 + [H] (hydrogen atom) | 463 |

C#CC(C)=N

| bond | radicals formed | enthalpy of homolysis (kJ/mol) |
| --- | --- | --- |
| C-C | C#C[C]=N + [CH3] (methyl radical) | 366 |
| C-H | C#CC([CH2])=N + [H] (hydrogen atom) | 389 |
| N-H | C#CC(C)=[N] + [H] (hydrogen atom) | 390 |
| C-C | [C]#C + C[C]=N | 512 |
| C-H | [C]#CC(C)=N + [H] (hydrogen atom) | 554 |

BrCNc1ccccc1

| bond | radicals formed | enthalpy of homolysis (kJ/mol) |
| --- | --- | --- |
| C-Br | [Br] (bromine atom) + [CH2]Nc1ccccc1 | 274 |
| C-N | [CH2]Br + [NH]c1ccccc1 | 320 |
| N-H | BrC[N]c1ccccc1 + [H] (hydrogen atom) | 384 |
| C-H | Br[CH]Nc1ccccc1 + [H] (hydrogen atom) | 402 |
| C-N | [NH]CBr + [c]1ccccc1 (phenyl radical) | 433 |
| C-H | BrCNc1c[c]ccc1 + [H] (hydrogen atom) | 472 |
| C-H | BrCNc1[c]cccc1 + [H] (hydrogen atom) | 472 |
| C-H | BrCNc1cc[c]cc1 + [H] (hydrogen atom) | 476 |

Cc1ccc(C(N)(O)CC2CCC2)cc1

| bond | radicals formed | enthalpy of homolysis (kJ/mol) |
| --- | --- | --- |
| C-C | Cc1ccc([C](N)O)cc1 + [CH2]C1CCC1 | 311 |
| C-N | Cc1ccc([C](O)CC2CCC2)cc1 + [NH2] (amino radical) | 325 |
| C-O | Cc1ccc([C](N)CC2CCC2)cc1 + [OH] (hydroxyl radical) | 352 |
| C-H | [CH2]c1ccc(C(N)(O)CC2CCC2)cc1 + [H] (hydrogen atom) | 377 |
| C-C | [CH2]C(N)(O)c1ccc(C)cc1 + [CH]1CCC1 | 385 |
| C-H | Cc1ccc(C(N)(O)C[C]2CCC2)cc1 + [H] (hydrogen atom) | 408 |
| C-H | Cc1ccc(C(N)(O)[CH]C2CCC2)cc1 + [H] (hydrogen atom) | 415 |
| C-C | Cc1cc[c]cc1 + N[C](O)CC1CCC1 | 417 |
| C-H | Cc1ccc(C(N)(O)CC2C[CH]C2)cc1 + [H] (hydrogen atom) | 418 |
| C-H | Cc1ccc(C(N)(O)CC2[CH]CC2)cc1 + [H] (hydrogen atom) | 420 |
| N-H | Cc1ccc(C([NH])(O)CC2CCC2)cc1 + [H] (hydrogen atom) | 430 |
| C-C | [CH3] (methyl radical) + NC(O)(CC1CCC1)c1cc[c]cc1 | 433 |
| O-H | Cc1ccc(C(N)([O])CC2CCC2)cc1 + [H] (hydrogen atom) | 439 |
| C-H | Cc1[c]cc(C(N)(O)CC2CCC2)cc1 + [H] (hydrogen atom) | 470 |
| C-H | Cc1c[c]c(C(N)(O)CC2CCC2)cc1 + [H] (hydrogen atom) | 472 |

C=Cc1ccc2c(C3CC3)c[nH]c2c1

| bond | radicals formed | enthalpy of homolysis (kJ/mol) |
| --- | --- | --- |
| N-H | C=Cc1ccc2c(c1)[N]C=C2C1CC1 + [H] (hydrogen atom) | 364 |
| C-H | C=Cc1ccc2c([C]3CC3)c[nH]c2c1 + [H] (hydrogen atom) | 407 |
| C-H | C=[C]c1ccc2c(C3CC3)c[nH]c2c1 + [H] (hydrogen atom) | 431 |
| C-H | C=Cc1ccc2c(C3[CH]C3)c[nH]c2c1 + [H] (hydrogen atom) | 454 |
| C-H | [CH]=Cc1ccc2c(C3CC3)c[nH]c2c1 + [H] (hydrogen atom) | 464 |
| C-H | C=Cc1[c]cc2c(C3CC3)c[nH]c2c1 + [H] (hydrogen atom) | 470 |
| C-H | C=Cc1c[c]c2c(C3CC3)c[nH]c2c1 + [H] (hydrogen atom) | 470 |
| C-H | C=Cc1[c]c2[nH]cc(C3CC3)c2cc1 + [H] (hydrogen atom) | 476 |
| C-C | [CH]=C (vinyl radical) + [c]1ccc2c(C3CC3)c[nH]c2c1 | 487 |
| C-H | C=Cc1ccc2c(C3CC3)[c][nH]c2c1 + [H] (hydrogen atom) | 499 |
| C-C | C=Cc1ccc2[c]c[nH]c2c1 + [CH]1CC1 | 500 |

CC(=O)C1CC(Br)CCC1=O

| bond | radicals formed | enthalpy of homolysis (kJ/mol) |
| --- | --- | --- |
| C-Br | CC(=O)C1C[CH]CCC1=O + [Br] (bromine atom) | 301 |
| C-C | C[C]=O (acetyl radical) + O=C1[CH]CC(Br)CC1 | 314 |
| C-C | [CH3] (methyl radical) + O=[C]C1CC(Br)CCC1=O | 362 |
| C-H | CC(=O)[C]1CC(Br)CCC1=O + [H] (hydrogen atom) | 371 |
| C-H | CC(=O)C1CC(Br)C[CH]C1=O + [H] (hydrogen atom) | 384 |
| C-H | CC(=O)C1CC(Br)[CH]CC1=O + [H] (hydrogen atom) | 402 |
| C-H | [CH2]C(=O)C1CC(Br)CCC1=O + [H] (hydrogen atom) | 403 |
| C-H | CC(=O)C1[CH]C(Br)CCC1=O + [H] (hydrogen atom) | 406 |
| C-H | CC(=O)C1C[C](Br)CCC1=O + [H] (hydrogen atom) | 412 |